Computed reaction energies (gas phase, 298.15 K, from a machine-learned potential, ±0.02 eV)

{"reaction": "C#CCC#CC(F)(F)F + hydrogen ([H][H]) → C#CCC=CC(F)(F)F", "type": "hydrogenation of the C#C bond to C=C", "heat_of_reaction_ev": -2.164}
{"reaction": "C#CCC#CCC#C + chlorine (ClCl) → C#CCC#CC(Cl)C#C + hydrogen chloride (Cl)", "type": "chlorination of a saturated carbon", "heat_of_reaction_ev": -1.002}
{"reaction": "C#CCC#CCC(C)=O + hydrogen ([H][H]) → C#CCC=CCC(C)=O", "type": "hydrogenation of the C#C bond to C=C", "heat_of_reaction_ev": -1.802}
{"reaction": "C#CCC#CCC=C + bromine (BrBr) → C#CCC#CCC(Br)CBr", "type": "addition of bromine to the C=C bond", "heat_of_reaction_ev": -1.295}
{"reaction": "C#CCC#CCF + chlorine (ClCl) → C#CC(Cl)C#CCF + hydrogen chloride (Cl)", "type": "chlorination of a saturated carbon", "heat_of_reaction_ev": -0.987}
{"reaction": "C#CCC#CCN(C)C + hydrogen ([H][H]) → C#CCC=CCN(C)C", "type": "hydrogenation of the C#C bond to C=C", "heat_of_reaction_ev": -1.826}